Electron affinities of radicals (calculated, isolated molecules, 298.15 K, machine-learned potential, ±2 kJ/mol)

radical: anion | electron affinity (kJ/mol)
[CH2]C(=O)c1nccc(F)n1: [CH2-]C(=O)c1nccc(F)n1 | 210
[CH2]C(=O)c1nccc(S(C)(=O)=O)n1: [CH2-]C(=O)c1nccc(S(C)(=O)=O)n1 | 239
[CH2]S(=O)(=O)c1ccnc(C(C)=O)n1: [CH2-]S(=O)(=O)c1ccnc(C(C)=O)n1 | 280